Calculated tautomeric equilibria (gas phase, 298.15 K, ±0.02 eV):

tautomer A	tautomer B	ΔH (A to B) (eV)	ΔG (A to B) (eV)
CC#CC(O)C=C(C)O	CC#CC(O)CC(C)=O	-0.421	-0.431
C=C(O)CC(O)C#CC	CC#CC(O)CC(C)=O	-0.498	-0.510
C#Cc1cc(N)cc(C(=N)O)n1	C#Cc1cc(N)cc(C(N)=O)n1	-0.502	-0.527
C#Cc1cc(=N)cc(C(=N)O)[nH]1	C#Cc1cc(N)cc(C(N)=O)n1	-1.360	-1.363
C#Cc1cc(=N)cc(C(N)=O)[nH]1	C#Cc1cc(N)cc(C(N)=O)n1	-0.760	-0.745